Computed conformers (gas phase, atoms numbered as in the SMILES, hydrogens last, ±0.004 eV)

**C[C@H]1CCCCC[C@@H]2CSCC[C@]21S(N)(=O)=O**

conformer	shape	energy above the lowest (eV)
1	C12-C13-S14-N15 38°; C13-S14-N15-H39 120°; C7 on C8 equatorial; S14 on C13 axial; C2 on C13 equatorial	0.000
2	C12-C13-S14-N15 150°; C13-S14-N15-H39 -113°; C7 on C8 equatorial; S14 on C13 axial; C2 on C13 equatorial	0.014
3	C12-C13-S14-N15 -85°; C13-S14-N15-H39 120°; C7 on C8 equatorial; S14 on C13 axial; C2 on C13 equatorial	0.044
4	C12-C13-S14-N15 -90°; C13-S14-N15-H39 -116°; C7 on C8 equatorial; S14 on C13 axial; C2 on C13 equatorial	0.113
5	C12-C13-S14-N15 45°; C13-S14-N15-H39 -108°; C7 on C8 equatorial; S14 on C13 axial; C2 on C13 equatorial	0.139

**N#C[C@H]1CC[C@H]1CC(=O)O**

conformer	shape	energy above the lowest (eV)
1	C5-C6-C7-C8 173°; C6-C7-C8-O9 -2°; C7-C8-O10-H19 179°	0.000
2	C5-C6-C7-C8 -70°; C6-C7-C8-O9 -4°; C7-C8-O10-H19 180°	0.035
3	C5-C6-C7-C8 -179°; C6-C7-C8-O9 147°; C7-C8-O10-H19 -177°	0.073
4	C5-C6-C7-C8 -66°; C6-C7-C8-O9 103°; C7-C8-O10-H19 178°	0.087
5	C5-C6-C7-C8 48°; C6-C7-C8-O9 -12°; C7-C8-O10-H19 -180°	0.115